Enthalpies of isomers of C7H10OS (computed, gas phase, 298.15 K, from a machine-learned potential, ±0.19 kcal/mol):

{"isomer": "C=C[C@@H](C=O)/C=C\\SC", "enthalpy_above_the_lowest_of_these_kcal_per_mol": 0.0}
{"isomer": "C=C[C@@H](C=O)/C=C/SC", "enthalpy_above_the_lowest_of_these_kcal_per_mol": 1.2}